## Electron affinities of radicals (computed, isolated molecules, 298.15 K, ±2 kJ/mol)

radical: anion | electron affinity (kJ/mol)
[O]S(=O)(=O)OCC(=O)O: O=C(O)COS(=O)(=O)[O-] | 520
[C]#CCC(CBr)=NC: [C-]#CCC(CBr)=NC | 322
[S]COCCl: [S-]COCCl | 251
N#Cc1ccc([NH])cc1: N#Cc1ccc([NH-])cc1 | 239